# Conformers of Cc1cncc(N(C)[C@@H]2CC[C@@H](C(C)C)S2)c1, computed (isolated molecules, atoms numbered as in the SMILES, hydrogens last, machine-learned potential, ±0.4 kJ/mol)

conformer	shape	relative energy (kJ/mol)
1	C5-C6-N7-C8 -46°; C6-N7-C9-C10 -160°; C11-C12-C13-C14 -59°	0.00
2	C5-C6-N7-C8 140°; C6-N7-C9-C10 -158°; C11-C12-C13-C14 -59°	2.33
3	C5-C6-N7-C8 -169°; C6-N7-C9-C10 -148°; C11-C12-C13-C14 -58°	2.99
4	C5-C6-N7-C8 6°; C6-N7-C9-C10 -147°; C11-C12-C13-C14 -60°	4.20
5	C5-C6-N7-C8 133°; C6-N7-C9-C10 56°; C11-C12-C13-C14 -58°	4.69